Computed bonds broken and formed (gas phase, 298.15 K, bond dissociation enthalpies in kJ/mol, ±2 kJ/mol):

C=CCCC(=O)OOC(C)=O + O → CC(=O)OO + C=CCCC(=O)O: ΔH -7 kJ/mol
  broken: O-O in C=CCCC(=O)OOC(C)=O 149, O-H in O 496
  formed: O-O in CC(=O)OO 192, O-H in C=CCCC(=O)O 460

CC#CCC(=O)OOC(C)=O + S → CC#CCC(=O)S + CC(=O)OO: ΔH 15 kJ/mol
  broken: C-O in CC#CCC(=O)OOC(C)=O 354, S-H in S 380
  formed: C-S in CC#CCC(=O)S 315, O-H in CC(=O)OO 404

CC(=O)OOC(=O)CC#N + O → CC(=O)OO + N#CCC(=O)O: ΔH -12 kJ/mol
  broken: O-O in CC(=O)OOC(=O)CC#N 150, O-H in O 496
  formed: O-O in CC(=O)OO 192, O-H in N#CCC(=O)O 466

CC(=O)OOC(=O)CC(F)F + OO → OC(F)F + CC(=O)OOC(=O)CO: ΔH -255 kJ/mol
  broken: C-C in CC(=O)OOC(=O)CC(F)F 379, O-O in OO 210
  formed: C-O in OC(F)F 468, C-O in CC(=O)OOC(=O)CO 376